**Reaction energies (computed, isolated molecules, 298.15 K, machine-learned potential, ±3 kJ/mol)**

{"reaction": "CC(C)C(CNc1nnon1)=NO + C (methane) -> CC(CNc1nnon1)=NO + CCC (propane)", "type": "exchange of groups with methane", "heat_of_reaction_kj_per_mol": 12, "gibbs_energy_of_reaction_kj_per_mol": 0, "log10_k": 0.1}
{"reaction": "CC(C)C(CNc1nnon1)=NO + ClCl (chlorine) -> CC(CCl)C(CNc1nnon1)=NO + Cl (hydrogen chloride)", "type": "chlorination of a saturated carbon", "heat_of_reaction_kj_per_mol": -112, "gibbs_energy_of_reaction_kj_per_mol": -110, "log10_k": 19.3}
{"reaction": "CC(C)C(CNc1nnon1)=NO + C (methane) -> CC(C)C=NO + CCNc1nnon1", "type": "exchange of groups with methane", "heat_of_reaction_kj_per_mol": 30, "gibbs_energy_of_reaction_kj_per_mol": 15, "log10_k": -2.7}
{"reaction": "CC(C)C(CNc1nnon1)=NO + [H][H] (hydrogen) -> CC(C)C(CNc1nnon1)NO", "type": "hydrogenation of the C=N bond", "heat_of_reaction_kj_per_mol": -50, "gibbs_energy_of_reaction_kj_per_mol": -14, "log10_k": 2.4}
{"reaction": "CC(=O)CC(N)CF + CO (methanol) -> COC(C)(O)CC(N)CF", "type": "addition of methanol to the carbonyl group", "heat_of_reaction_kj_per_mol": -30, "gibbs_energy_of_reaction_kj_per_mol": 30, "log10_k": -5.3}
{"reaction": "CC(=O)CC(N)CF + ClCl (chlorine) -> NC(CF)CC(=O)CCl + Cl (hydrogen chloride)", "type": "chlorination of a saturated carbon", "heat_of_reaction_kj_per_mol": -102, "gibbs_energy_of_reaction_kj_per_mol": -100, "log10_k": 17.5}
{"reaction": "CC(=O)CC(N)CF + ClCl (chlorine) -> CC(=O)CC(N)(Cl)CF + Cl (hydrogen chloride)", "type": "chlorination of a saturated carbon", "heat_of_reaction_kj_per_mol": -141, "gibbs_energy_of_reaction_kj_per_mol": -135, "log10_k": 23.7}
{"reaction": "CC(=O)CC(N)CF + NO (hydroxylamine) -> CC(CC(N)CF)=NO + O (water)", "type": "oxime formation", "heat_of_reaction_kj_per_mol": -39, "gibbs_energy_of_reaction_kj_per_mol": -31, "log10_k": 5.4}
{"reaction": "COC(=O)c1ccncc1C=O + CN (methylamine) -> CN=Cc1cnccc1C(=O)OC + O (water)", "type": "imine formation with methylamine", "heat_of_reaction_kj_per_mol": -28, "gibbs_energy_of_reaction_kj_per_mol": -23, "log10_k": 4.0}
{"reaction": "COC(=O)c1ccncc1C=O + C (methane) -> COC=O (methyl formate) + Cc1ccncc1C=O", "type": "exchange of groups with methane", "heat_of_reaction_kj_per_mol": 15, "gibbs_energy_of_reaction_kj_per_mol": 6, "log10_k": -1.1}
{"reaction": "COC(=O)c1ccncc1C=O + O[N+](=O)[O-] (nitric acid) -> COC(=O)c1c(C=O)cncc1[N+](=O)[O-] + O (water)", "type": "nitration of the aromatic ring with nitric acid", "heat_of_reaction_kj_per_mol": -97, "gibbs_energy_of_reaction_kj_per_mol": -91, "log10_k": 15.9}
{"reaction": "COC(=O)c1ccncc1C=O + O[N+](=O)[O-] (nitric acid) -> COC(=O)c1cc([N+](=O)[O-])ncc1C=O + O (water)", "type": "nitration of the aromatic ring with nitric acid", "heat_of_reaction_kj_per_mol": -111, "gibbs_energy_of_reaction_kj_per_mol": -106, "log10_k": 18.5}
{"reaction": "CC(=O)OC1CCCC(Cl)N1 + ClCl (chlorine) -> O=C(CCl)OC1CCCC(Cl)N1 + Cl (hydrogen chloride)", "type": "chlorination of a saturated carbon", "heat_of_reaction_kj_per_mol": -101, "gibbs_energy_of_reaction_kj_per_mol": -96, "log10_k": 16.9}
{"reaction": "CC(=O)OC1CCCC(Cl)N1 + C (methane) -> CC (ethane) + O=COC1CCCC(Cl)N1", "type": "exchange of groups with methane", "heat_of_reaction_kj_per_mol": 37, "gibbs_energy_of_reaction_kj_per_mol": 37, "log10_k": -6.5}
{"reaction": "CC(=O)OC1CCCC(Cl)N1 + ClCl (chlorine) -> CC(=O)OC1CCC(Cl)C(Cl)N1 + Cl (hydrogen chloride)", "type": "chlorination of a saturated carbon", "heat_of_reaction_kj_per_mol": -126, "gibbs_energy_of_reaction_kj_per_mol": -124, "log10_k": 21.6}
{"reaction": "CC(=O)OC1CCCC(Cl)N1 -> CC(=O)OC1CCC=CN1 + Cl (hydrogen chloride)", "type": "loss of hydrogen chloride", "heat_of_reaction_kj_per_mol": 47, "gibbs_energy_of_reaction_kj_per_mol": 2, "log10_k": -0.3}
{"reaction": "C#CC1CCN(C#N)C1 + ClCl (chlorine) -> C#CC1(Cl)CCN(C#N)C1 + Cl (hydrogen chloride)", "type": "chlorination of a saturated carbon", "heat_of_reaction_kj_per_mol": -116, "gibbs_energy_of_reaction_kj_per_mol": -112, "log10_k": 19.5}
{"reaction": "C#CC1CCN(C#N)C1 + [H][H] (hydrogen) -> C=CC1CCN(C#N)C1", "type": "hydrogenation of the C#C bond to C=C", "heat_of_reaction_kj_per_mol": -173, "gibbs_energy_of_reaction_kj_per_mol": -136, "log10_k": 23.9}
{"reaction": "C#CC1CCN(C#N)C1 + C (methane) -> C#C (acetylene) + CC1CCN(C#N)C1", "type": "exchange of groups with methane", "heat_of_reaction_kj_per_mol": 22, "gibbs_energy_of_reaction_kj_per_mol": 23, "log10_k": -4.0}
{"reaction": "C#CC1CCN(C#N)C1 + ClCl (chlorine) -> C#CC1CN(C#N)CC1Cl + Cl (hydrogen chloride)", "type": "chlorination of a saturated carbon", "heat_of_reaction_kj_per_mol": -120, "gibbs_energy_of_reaction_kj_per_mol": -116, "log10_k": 20.4}
{"reaction": "COc1ccccc1S(N)(=O)=O + ClCl (chlorine) -> NS(=O)(=O)c1ccccc1OCCl + Cl (hydrogen chloride)", "type": "chlorination of a saturated carbon", "heat_of_reaction_kj_per_mol": -118, "gibbs_energy_of_reaction_kj_per_mol": -116, "log10_k": 20.4}
{"reaction": "COc1ccccc1S(N)(=O)=O + O[N+](=O)[O-] (nitric acid) -> COc1ccc([N+](=O)[O-])cc1S(N)(=O)=O + O (water)", "type": "nitration of the aromatic ring with nitric acid", "heat_of_reaction_kj_per_mol": -121, "gibbs_energy_of_reaction_kj_per_mol": -116, "log10_k": 20.4}
{"reaction": "COc1ccccc1S(N)(=O)=O + ClCl (chlorine) -> COc1cccc(Cl)c1S(N)(=O)=O + Cl (hydrogen chloride)", "type": "chlorination of the aromatic ring", "heat_of_reaction_kj_per_mol": -89, "gibbs_energy_of_reaction_kj_per_mol": -86, "log10_k": 15.1}
{"reaction": "COc1ccccc1S(N)(=O)=O + O[N+](=O)[O-] (nitric acid) -> COc1cc([N+](=O)[O-])ccc1S(N)(=O)=O + O (water)", "type": "nitration of the aromatic ring with nitric acid", "heat_of_reaction_kj_per_mol": -120, "gibbs_energy_of_reaction_kj_per_mol": -116, "log10_k": 20.2}
{"reaction": "OC=CC=NCO + Br (hydrogen bromide) -> OCN=CC(Br)CO", "type": "addition of hydrogen bromide to the C=C bond", "heat_of_reaction_kj_per_mol": -14, "gibbs_energy_of_reaction_kj_per_mol": 28, "log10_k": -4.8}
{"reaction": "OC=CC=NCO + C=CC=C (1,3-butadiene) -> OCN=CC1CC=CCC1O", "type": "Diels-Alder reaction with 1,3-butadiene", "heat_of_reaction_kj_per_mol": -123, "gibbs_energy_of_reaction_kj_per_mol": -63, "log10_k": 11.0}
{"reaction": "OC=CC=NCO + C (methane) -> C=CO (vinyl alcohol) + CC=NCO", "type": "exchange of groups with methane", "heat_of_reaction_kj_per_mol": 61, "gibbs_energy_of_reaction_kj_per_mol": 49, "log10_k": -8.7}
{"reaction": "OC=CC=NCO + C (methane) -> C=NCO + CC=CO", "type": "exchange of groups with methane", "heat_of_reaction_kj_per_mol": 83, "gibbs_energy_of_reaction_kj_per_mol": 68, "log10_k": -12.0}
{"reaction": "Nc1ccc(F)cc1 + O[N+](=O)[O-] (nitric acid) -> Nc1ccc(F)c([N+](=O)[O-])c1 + O (water)", "type": "nitration of the aromatic ring with nitric acid", "heat_of_reaction_kj_per_mol": -100, "gibbs_energy_of_reaction_kj_per_mol": -95, "log10_k": 16.6}
{"reaction": "Nc1ccc(F)cc1 + ClCl (chlorine) -> Nc1ccc(F)c(Cl)c1 + Cl (hydrogen chloride)", "type": "chlorination of the aromatic ring", "heat_of_reaction_kj_per_mol": -113, "gibbs_energy_of_reaction_kj_per_mol": -111, "log10_k": 19.4}
{"reaction": "Nc1ccc(F)cc1 + ClCl (chlorine) -> Nc1ccc(F)cc1Cl + Cl (hydrogen chloride)", "type": "chlorination of the aromatic ring", "heat_of_reaction_kj_per_mol": -125, "gibbs_energy_of_reaction_kj_per_mol": -122, "log10_k": 21.4}
{"reaction": "Nc1ccc(F)cc1 + O[N+](=O)[O-] (nitric acid) -> Nc1ccc(F)cc1[N+](=O)[O-] + O (water)", "type": "nitration of the aromatic ring with nitric acid", "heat_of_reaction_kj_per_mol": -130, "gibbs_energy_of_reaction_kj_per_mol": -123, "log10_k": 21.5}
{"reaction": "CC(=O)c1cc(C(=O)O)nc(Cl)n1 + CN (methylamine) -> CNC(=O)c1cc(C(C)=O)nc(Cl)n1 + O (water)", "type": "condensation of the acid with methylamine", "heat_of_reaction_kj_per_mol": -49, "gibbs_energy_of_reaction_kj_per_mol": -47, "log10_k": 8.3}
{"reaction": "CC(=O)c1cc(C(=O)O)nc(Cl)n1 + ClCl (chlorine) -> CC(=O)c1nc(Cl)nc(C(=O)O)c1Cl + Cl (hydrogen chloride)", "type": "chlorination of the aromatic ring", "heat_of_reaction_kj_per_mol": -73, "gibbs_energy_of_reaction_kj_per_mol": -71, "log10_k": 12.4}
{"reaction": "CC(=O)c1cc(C(=O)O)nc(Cl)n1 + O[N+](=O)[O-] (nitric acid) -> CC(=O)c1nc(Cl)nc(C(=O)O)c1[N+](=O)[O-] + O (water)", "type": "nitration of the aromatic ring with nitric acid", "heat_of_reaction_kj_per_mol": -56, "gibbs_energy_of_reaction_kj_per_mol": -49, "log10_k": 8.5}
{"reaction": "CC(=O)c1cc(C(=O)O)nc(Cl)n1 + O (water) -> CC(O)(O)c1cc(C(=O)O)nc(Cl)n1", "type": "hydration of the carbonyl group", "heat_of_reaction_kj_per_mol": -24, "gibbs_energy_of_reaction_kj_per_mol": 26, "log10_k": -4.5}
{"reaction": "CCC(=O)OCN(C)C + O (water) -> CCC(=O)O (propionic acid) + CN(C)CO", "type": "hydrolysis of the C(=O)-O bond", "heat_of_reaction_kj_per_mol": 16, "gibbs_energy_of_reaction_kj_per_mol": 11, "log10_k": -1.9}
{"reaction": "CCC(=O)OCN(C)C + ClCl (chlorine) -> CN(C)COC(=O)CCCl + Cl (hydrogen chloride)", "type": "chlorination of a saturated carbon", "heat_of_reaction_kj_per_mol": -116, "gibbs_energy_of_reaction_kj_per_mol": -115, "log10_k": 20.1}
{"reaction": "CCC(=O)OCN(C)C + C (methane) -> CCC (propane) + CN(C)COC=O", "type": "exchange of groups with methane", "heat_of_reaction_kj_per_mol": 41, "gibbs_energy_of_reaction_kj_per_mol": 36, "log10_k": -6.3}
{"reaction": "CCC(=O)OCN(C)C + C (methane) -> CC (ethane) + CC(=O)OCN(C)C", "type": "exchange of groups with methane", "heat_of_reaction_kj_per_mol": 12, "gibbs_energy_of_reaction_kj_per_mol": 7, "log10_k": -1.2}
{"reaction": "CC(=O)Nc1ccc(F)cc1 + O[N+](=O)[O-] (nitric acid) -> CC(=O)Nc1ccc(F)cc1[N+](=O)[O-] + O (water)", "type": "nitration of the aromatic ring with nitric acid", "heat_of_reaction_kj_per_mol": -123, "gibbs_energy_of_reaction_kj_per_mol": -115, "log10_k": 20.1}
{"reaction": "CC(=O)Nc1ccc(F)cc1 + C (methane) -> CC (ethane) + O=CNc1ccc(F)cc1", "type": "exchange of groups with methane", "heat_of_reaction_kj_per_mol": 36, "gibbs_energy_of_reaction_kj_per_mol": 36, "log10_k": -6.3}
{"reaction": "CC(=O)Nc1ccc(F)cc1 + ClCl (chlorine) -> CC(=O)Nc1ccc(F)c(Cl)c1 + Cl (hydrogen chloride)", "type": "chlorination of the aromatic ring", "heat_of_reaction_kj_per_mol": -111, "gibbs_energy_of_reaction_kj_per_mol": -109, "log10_k": 19.1}
{"reaction": "CC(=O)Nc1ccc(F)cc1 + O[N+](=O)[O-] (nitric acid) -> CC(=O)Nc1ccc(F)c([N+](=O)[O-])c1 + O (water)", "type": "nitration of the aromatic ring with nitric acid", "heat_of_reaction_kj_per_mol": -98, "gibbs_energy_of_reaction_kj_per_mol": -92, "log10_k": 16.1}
{"reaction": "C[Si](C)(C)n1cccn1 + O[N+](=O)[O-] (nitric acid) -> C[Si](C)(C)n1nccc1[N+](=O)[O-] + O (water)", "type": "nitration of the aromatic ring with nitric acid", "heat_of_reaction_kj_per_mol": -110, "gibbs_energy_of_reaction_kj_per_mol": -102, "log10_k": 17.8}
{"reaction": "C[Si](C)(C)n1cccn1 + ClCl (chlorine) -> C[Si](C)(CCl)n1cccn1 + Cl (hydrogen chloride)", "type": "chlorination of a saturated carbon", "heat_of_reaction_kj_per_mol": -103, "gibbs_energy_of_reaction_kj_per_mol": -101, "log10_k": 17.7}
{"reaction": "C[Si](C)(C)n1cccn1 + ClCl (chlorine) -> C[Si](C)(C)n1nccc1Cl + Cl (hydrogen chloride)", "type": "chlorination of the aromatic ring", "heat_of_reaction_kj_per_mol": -110, "gibbs_energy_of_reaction_kj_per_mol": -106, "log10_k": 18.6}
{"reaction": "C[Si](C)(C)n1cccn1 + O[N+](=O)[O-] (nitric acid) -> C[Si](C)(C)n1cc([N+](=O)[O-])cn1 + O (water)", "type": "nitration of the aromatic ring with nitric acid", "heat_of_reaction_kj_per_mol": -115, "gibbs_energy_of_reaction_kj_per_mol": -110, "log10_k": 19.2}